Calculated conformers of NC(=O)COC(=O)c1cccc(S)c1 (gas phase, atoms numbered as in the SMILES, hydrogens last, ±0.1 kcal/mol)

conformer,shape,relative energy (kcal/mol)
1,H15-N1-C2-O3 180°; N1-C2-C4-O5 10°; C2-C4-O5-C6 -163°; C4-O5-C6-O7 1°; O5-C6-C8-C9 8°,0.00
2,H15-N1-C2-O3 3°; N1-C2-C4-O5 -59°; C2-C4-O5-C6 88°; C4-O5-C6-O7 -4°; O5-C6-C8-C9 -179°; hydrogen bond N1-H···O7 2.07 Å,0.01
3,H15-N1-C2-O3 1°; N1-C2-C4-O5 8°; C2-C4-O5-C6 89°; C4-O5-C6-O7 -1°; O5-C6-C8-C9 176°,0.21
4,H15-N1-C2-O3 -176°; N1-C2-C4-O5 5°; C2-C4-O5-C6 91°; C4-O5-C6-O7 -1°; O5-C6-C8-C9 176°,0.22
5,H15-N1-C2-O3 -179°; N1-C2-C4-O5 11°; C2-C4-O5-C6 -164°; C4-O5-C6-O7 2°; O5-C6-C8-C9 -172°,0.26